Computed bond strengths (isolated molecules, 298.15 K, from a machine-learned potential, ±2 kJ/mol)

**COCCC(CN)CN(C)C**

| bond | radicals formed | bond dissociation enthalpy (kJ/mol) |
| --- | --- | --- |
| C-N | C[N]CC(CN)CCOC + methyl radical ([CH3]) | 323.3 |
| C-N | [CH2]C(CN)CCOC + C[N]C | 332.4 |
| C-C | COCC[CH]CN + [CH2]N(C)C | 335.1 |
| C-C | COCC[CH]CN(C)C + [CH2]N | 338.6 |
| C-O | methyl radical ([CH3]) + CN(C)CC(CN)CC[O] | 349.3 |
| C-N | [CH2]C(CCOC)CN(C)C + amino radical ([NH2]) | 361.0 |
| C-O | methoxy radical (C[O]) + [CH2]CC(CN)CN(C)C | 361.5 |
| C-C | [CH2]OC + [CH2]C(CN)CN(C)C | 363.4 |
| C-C | [CH2]COC + CN(C)C[CH]CN | 373.7 |
| C-H | [CH2]N(C)CC(CN)CCOC + hydrogen atom ([H]) | 384.5 |
| C-H | COCCC([CH]N)CN(C)C + hydrogen atom ([H]) | 386.7 |
| C-H | COCCC([CH]N(C)C)CN + hydrogen atom ([H]) | 389.4 |
| C-H | CO[CH]CC(CN)CN(C)C + hydrogen atom ([H]) | 396.1 |
| C-H | [CH2]OCCC(CN)CN(C)C + hydrogen atom ([H]) | 400.0 |
| C-H | COCC[C](CN)CN(C)C + hydrogen atom ([H]) | 404.2 |
| C-H | COC[CH]C(CN)CN(C)C + hydrogen atom ([H]) | 416.3 |
| N-H | COCCC(C[NH])CN(C)C + hydrogen atom ([H]) | 418.7 |

**COCCC(CS)C(=O)OC**

| bond | radicals formed | bond dissociation enthalpy (kJ/mol) |
| --- | --- | --- |
| C-S | [CH2]C(CCOC)C(=O)OC + sulfanyl radical ([SH]) | 317.2 |
| C-C | COCC[CH]C(=O)OC + [CH2]S | 322.0 |
| C-C | [CH2]COC + COC(=O)[CH]CS | 346.9 |
| C-O | methyl radical ([CH3]) + COC(=O)C(CS)CC[O] | 351.3 |
| C-O | methoxy radical (C[O]) + [CH2]CC(CS)C(=O)OC | 358.8 |
| C-C | [CH2]OC + [CH2]C(CS)C(=O)OC | 363.5 |
| S-H | COCCC(C[S])C(=O)OC + hydrogen atom ([H]) | 364.8 |
| C-O | COCCC(CS)C([O])=O + methyl radical ([CH3]) | 367.5 |
| C-H | COCC[C](CS)C(=O)OC + hydrogen atom ([H]) | 377.7 |
| C-C | COCC[CH]CS + CO[C]=O | 383.1 |
| C-H | COCCC([CH]S)C(=O)OC + hydrogen atom ([H]) | 390.4 |
| C-H | CO[CH]CC(CS)C(=O)OC + hydrogen atom ([H]) | 395.3 |
| C-H | [CH2]OCCC(CS)C(=O)OC + hydrogen atom ([H]) | 402.8 |
| C-H | [CH2]OC(=O)C(CS)CCOC + hydrogen atom ([H]) | 416.1 |
| C-O | COCCC([C]=O)CS + methoxy radical (C[O]) | 420.0 |
| C-H | COC[CH]C(CS)C(=O)OC + hydrogen atom ([H]) | 420.1 |

**COCCC(C[N+](=O)[O-])NC(C)=O**

| bond | radicals formed | bond dissociation enthalpy (kJ/mol) |
| --- | --- | --- |
| C-N | [CH2]C(CCOC)NC(C)=O + O=[N+][O-] | 263.9 |
| C-C | COCC[CH]NC(C)=O + [CH2][N+](=O)[O-] | 350.7 |
| C-C | [CH2]COC + CC(=O)N[CH]C[N+](=O)[O-] | 355.9 |
| C-O | methyl radical ([CH3]) + CC(=O)NC(CC[O])C[N+](=O)[O-] | 356.2 |
| C-O | methoxy radical (C[O]) + [CH2]CC(C[N+](=O)[O-])NC(C)=O | 364.4 |
| C-C | COCCC(C[N+](=O)[O-])N[C]=O + methyl radical ([CH3]) | 373.0 |
| C-C | [CH2]OC + [CH2]C(C[N+](=O)[O-])NC(C)=O | 373.1 |
| C-H | COCC[C](C[N+](=O)[O-])NC(C)=O + hydrogen atom ([H]) | 388.9 |
| C-H | CO[CH]CC(C[N+](=O)[O-])NC(C)=O + hydrogen atom ([H]) | 399.6 |
| C-H | [CH2]OCCC(C[N+](=O)[O-])NC(C)=O + hydrogen atom ([H]) | 406.7 |
| C-N | COCC[CH]C[N+](=O)[O-] + CC([NH])=O | 407.1 |
| C-N | COCCC([NH])C[N+](=O)[O-] + acetyl radical (C[C]=O) | 410.3 |
| C-H | COCCC([CH][N+](=O)[O-])NC(C)=O + hydrogen atom ([H]) | 411.1 |
| C-H | [CH2]C(=O)NC(CCOC)C[N+](=O)[O-] + hydrogen atom ([H]) | 411.9 |
| C-H | COC[CH]C(C[N+](=O)[O-])NC(C)=O + hydrogen atom ([H]) | 423.7 |
| N-H | COCCC(C[N+](=O)[O-])[N]C(C)=O + hydrogen atom ([H]) | 456.3 |

**COCCC(F)CC(C)(C)C**

| bond | radicals formed | bond dissociation enthalpy (kJ/mol) |
| --- | --- | --- |
| C-O | methyl radical ([CH3]) + CC(C)(C)CC(F)CC[O] | 346.7 |
| C-C | [CH2]C(F)CCOC + tert-butyl radical (C[C](C)C) | 357.3 |
| C-C | COCCC(F)C[C](C)C + methyl radical ([CH3]) | 357.5 |
| C-O | methoxy radical (C[O]) + [CH2]CC(F)CC(C)(C)C | 357.9 |
| C-C | [CH2]OC + [CH2]C(F)CC(C)(C)C | 366.0 |
| C-C | COCC[CH]F + [CH2]C(C)(C)C | 377.3 |
| C-C | [CH2]COC + CC(C)(C)C[CH]F | 378.9 |
| C-H | CO[CH]CC(F)CC(C)(C)C + hydrogen atom ([H]) | 396.9 |
| C-H | [CH2]OCCC(F)CC(C)(C)C + hydrogen atom ([H]) | 402.3 |
| C-H | COCC[C](F)CC(C)(C)C + hydrogen atom ([H]) | 403.7 |
| C-H | COCCC(F)[CH]C(C)(C)C + hydrogen atom ([H]) | 411.8 |
| C-H | COC[CH]C(F)CC(C)(C)C + hydrogen atom ([H]) | 421.7 |
| C-H | [CH2]C(C)(C)CC(F)CCOC + hydrogen atom ([H]) | 422.3 |
| C-F | COCC[CH]CC(C)(C)C + fluorine atom ([F]) | 473.7 |

**COCCC(S)CC(F)(F)F**

| bond | radicals formed | bond dissociation enthalpy (kJ/mol) |
| --- | --- | --- |
| C-S | COCC[CH]CC(F)(F)F + sulfanyl radical ([SH]) | 300.5 |
| C-C | [CH2]COC + FC(F)(F)C[CH]S | 348.6 |
| C-O | methyl radical ([CH3]) + [O]CCC(S)CC(F)(F)F | 351.0 |
| C-C | COCC[CH]S + [CH2]C(F)(F)F | 355.0 |
| C-C | [CH2]OC + [CH2]C(S)CC(F)(F)F | 357.2 |
| C-O | methoxy radical (C[O]) + [CH2]CC(S)CC(F)(F)F | 357.9 |
| S-H | COCCC([S])CC(F)(F)F + hydrogen atom ([H]) | 364.9 |
| C-H | COCC[C](S)CC(F)(F)F + hydrogen atom ([H]) | 380.1 |
| C-H | CO[CH]CC(S)CC(F)(F)F + hydrogen atom ([H]) | 394.8 |
| C-H | [CH2]OCCC(S)CC(F)(F)F + hydrogen atom ([H]) | 402.0 |
| C-H | COC[CH]C(S)CC(F)(F)F + hydrogen atom ([H]) | 409.1 |
| C-C | [CH2]C(S)CCOC + F[C](F)F | 415.0 |
| C-H | COCCC(S)[CH]C(F)(F)F + hydrogen atom ([H]) | 416.2 |
| C-F | COCCC(S)C[C](F)F + fluorine atom ([F]) | 529.1 |

**CS(=O)(=O)C(CC=O)CCC(N)=O**

| bond | radicals formed | bond dissociation enthalpy (kJ/mol) |
| --- | --- | --- |
| C-S | methyl radical ([CH3]) + NC(=O)CCC(CC=O)[S](=O)=O | 298.5 |
| C-S | C[S](=O)=O + NC(=O)CC[CH]CC=O | 301.5 |
| C-C | CS(=O)(=O)[CH]CCC(N)=O + [CH2]C=O | 346.0 |
| C-C | [CH2]C(CCC(N)=O)S(C)(=O)=O + formyl radical ([CH]=O) | 347.2 |
| C-C | [CH2]C(CC=O)S(C)(=O)=O + [CH2]C(N)=O | 368.3 |
| C-C | [CH2]CC(CC=O)S(C)(=O)=O + N[C]=O | 378.9 |
| C-H | CS(=O)(=O)C([CH]C=O)CCC(N)=O + hydrogen atom ([H]) | 380.5 |
| C-H | CS(=O)(=O)C(C[C]=O)CCC(N)=O + hydrogen atom ([H]) | 385.1 |
| C-C | CS(=O)(=O)[CH]CC=O + [CH2]CC(N)=O | 386.5 |
| C-H | CS(=O)(=O)C(C[CH]C(N)=O)CC=O + hydrogen atom ([H]) | 398.0 |
| C-H | CS(=O)(=O)C([CH]CC(N)=O)CC=O + hydrogen atom ([H]) | 406.4 |
| C-H | CS(=O)(=O)[C](CC=O)CCC(N)=O + hydrogen atom ([H]) | 406.6 |
| C-N | CS(=O)(=O)C(CC=O)CC[C]=O + amino radical ([NH2]) | 427.8 |
| C-H | [CH2]S(=O)(=O)C(CC=O)CCC(N)=O + hydrogen atom ([H]) | 436.1 |
| N-H | CS(=O)(=O)C(CC=O)CCC([NH])=O + hydrogen atom ([H]) | 476.8 |

**CS(=O)(=O)CC(CCC(=O)O)Cc1ccccc1**

| bond | radicals formed | bond dissociation enthalpy (kJ/mol) |
| --- | --- | --- |
| C-S | methyl radical ([CH3]) + O=C(O)CCC(Cc1ccccc1)C[S](=O)=O | 304.3 |
| C-S | C[S](=O)=O + [CH2]C(CCC(=O)O)Cc1ccccc1 | 307.3 |
| C-C | CS(=O)(=O)C[CH]CCC(=O)O + benzyl radical ([CH2]c1ccccc1) | 308.9 |
| C-C | CS(=O)(=O)C[CH]Cc1ccccc1 + [CH2]CC(=O)O | 361.7 |
| C-C | [CH2]C(Cc1ccccc1)CS(C)(=O)=O + [CH2]C(=O)O | 364.5 |
| C-H | CS(=O)(=O)CC([CH]c1ccccc1)CCC(=O)O + hydrogen atom ([H]) | 375.6 |
| C-C | [CH2]S(C)(=O)=O + O=C(O)CC[CH]Cc1ccccc1 | 385.6 |
| C-C | [CH2]CC(Cc1ccccc1)CS(C)(=O)=O + O=[C]O | 388.2 |
| C-H | CS(=O)(=O)CC(C[CH]C(=O)O)Cc1ccccc1 + hydrogen atom ([H]) | 390.7 |
| C-H | CS(=O)(=O)C[C](CCC(=O)O)Cc1ccccc1 + hydrogen atom ([H]) | 394.6 |
| C-H | CS(=O)(=O)CC([CH]CC(=O)O)Cc1ccccc1 + hydrogen atom ([H]) | 411.0 |
| C-H | CS(=O)(=O)[CH]C(CCC(=O)O)Cc1ccccc1 + hydrogen atom ([H]) | 413.4 |
| C-H | [CH2]S(=O)(=O)CC(CCC(=O)O)Cc1ccccc1 + hydrogen atom ([H]) | 434.6 |
| C-C | [CH2]C(CCC(=O)O)CS(C)(=O)=O + phenyl radical ([c]1ccccc1) | 438.0 |
| C-O | CS(=O)(=O)CC(CC[C]=O)Cc1ccccc1 + hydroxyl radical ([OH]) | 457.1 |
| O-H | CS(=O)(=O)CC(CCC([O])=O)Cc1ccccc1 + hydrogen atom ([H]) | 460.4 |
| C-H | CS(=O)(=O)CC(CCC(=O)O)Cc1[c]cccc1 + hydrogen atom ([H]) | 470.2 |
| C-H | CS(=O)(=O)CC(CCC(=O)O)Cc1c[c]ccc1 + hydrogen atom ([H]) | 471.2 |
| C-H | CS(=O)(=O)CC(CCC(=O)O)Cc1cc[c]cc1 + hydrogen atom ([H]) | 472.9 |

**CS(=O)(=O)CC(CCCl)Cc1ccccc1**

| bond | radicals formed | bond dissociation enthalpy (kJ/mol) |
| --- | --- | --- |
| C-S | methyl radical ([CH3]) + O=[S](=O)CC(CCCl)Cc1ccccc1 | 298.5 |
| C-S | C[S](=O)=O + [CH2]C(CCCl)Cc1ccccc1 | 303.0 |
| C-C | CS(=O)(=O)C[CH]CCCl + benzyl radical ([CH2]c1ccccc1) | 312.4 |
| C-Cl | [CH2]CC(Cc1ccccc1)CS(C)(=O)=O + chlorine atom ([Cl]) | 351.4 |
| C-C | CS(=O)(=O)C[CH]Cc1ccccc1 + [CH2]CCl | 357.8 |
| C-H | CS(=O)(=O)CC([CH]c1ccccc1)CCCl + hydrogen atom ([H]) | 369.6 |
| C-C | [CH2]C(Cc1ccccc1)CS(C)(=O)=O + [CH2]Cl | 372.5 |
| C-C | [CH2]S(C)(=O)=O + ClCC[CH]Cc1ccccc1 | 383.7 |
| C-H | CS(=O)(=O)C[C](CCCl)Cc1ccccc1 + hydrogen atom ([H]) | 394.1 |
| C-H | CS(=O)(=O)CC(C[CH]Cl)Cc1ccccc1 + hydrogen atom ([H]) | 405.9 |
| C-H | CS(=O)(=O)CC([CH]CCl)Cc1ccccc1 + hydrogen atom ([H]) | 408.5 |
| C-H | CS(=O)(=O)[CH]C(CCCl)Cc1ccccc1 + hydrogen atom ([H]) | 409.4 |
| C-C | [CH2]C(CCCl)CS(C)(=O)=O + phenyl radical ([c]1ccccc1) | 435.7 |
| C-H | [CH2]S(=O)(=O)CC(CCCl)Cc1ccccc1 + hydrogen atom ([H]) | 436.4 |
| C-H | CS(=O)(=O)CC(CCCl)Cc1c[c]ccc1 + hydrogen atom ([H]) | 463.4 |
| C-H | CS(=O)(=O)CC(CCCl)Cc1[c]cccc1 + hydrogen atom ([H]) | 471.9 |
| C-H | CS(=O)(=O)CC(CCCl)Cc1cc[c]cc1 + hydrogen atom ([H]) | 473.0 |